## Bond dissociation enthalpies, calculated (gas phase, 298.15 K, some bonds left out, ±0.5 kcal/mol)

### C#CC1CCC(Br)CC1(C(C)=O)C(C)C

bond  radicals formed                                         bond dissociation enthalpy (kcal/mol)
C-H   [C]#CC1CCC(Br)CC1(C(C)=O)C(C)C + hydrogen atom ([H])    133.8
C-C   [C]#C + CC(=O)C1(C(C)C)[CH]CCC(Br)C1                    121.7
C-H   C#CC1CCC(Br)CC1(C(C)=O)C([CH2])C + hydrogen atom ([H])  101.8
C-H   C#CC1[CH]CC(Br)CC1(C(C)=O)C(C)C + hydrogen atom ([H])   100.5
C-H   C#CC1CC[C](Br)CC1(C(C)=O)C(C)C + hydrogen atom ([H])    97.6
C-H   C#CC1CCC(Br)CC1(C([CH2])=O)C(C)C + hydrogen atom ([H])  94.9
C-H   C#CC1CCC(Br)CC1([C](C)C)C(C)=O + hydrogen atom ([H])    94.7
C-C   C#CC1CCC(Br)CC1([CH]C)C(C)=O + methyl radical ([CH3])   85.1
C-H   C#C[C]1CCC(Br)CC1(C(C)=O)C(C)C + hydrogen atom ([H])    85.0
C-C   C#CC1CCC(Br)CC1([C]=O)C(C)C + methyl radical ([CH3])    82.8
C-C   C#CC1CCC(Br)C[C]1C(C)C + acetyl radical (C[C]=O)        78.3
C-C   C#CC1CCC(Br)C[C]1C(C)=O + isopropyl radical (C[CH]C)    74.3
C-Br  C#CC1CC[CH]CC1(C(C)=O)C(C)C + bromine atom ([Br])       72.2

### C#CC1CCC(C)C1C(C)C

bond  radicals formed                                bond dissociation enthalpy (kcal/mol)
C-H   [C]#CC1CCC(C)C1C(C)C + hydrogen atom ([H])     133.0
C-C   [C]#C + CC(C)C1[CH]CCC1C                       123.0
C-H   C#CC1CCC(C)C1C([CH2])C + hydrogen atom ([H])   101.6
C-H   C#CC1CCC([CH2])C1C(C)C + hydrogen atom ([H])   101.4
C-H   C#CC1[CH]CC(C)C1C(C)C + hydrogen atom ([H])    98.4
C-H   C#CC1C[CH]C(C)C1C(C)C + hydrogen atom ([H])    97.5
C-H   C#CC1CCC(C)[C]1C(C)C + hydrogen atom ([H])     96.6
C-H   C#CC1CCC(C)C1[C](C)C + hydrogen atom ([H])     95.6
C-H   C#CC1CC[C](C)C1C(C)C + hydrogen atom ([H])     94.9
C-C   C#CC1CC[CH]C1C(C)C + methyl radical ([CH3])    86.8
C-C   C#CC1CCC(C)C1[CH]C + methyl radical ([CH3])    86.8
C-C   C#CC1[CH]C(C)CC1 + isopropyl radical (C[CH]C)  85.2
C-H   C#C[C]1CCC(C)C1C(C)C + hydrogen atom ([H])     85.2

### C#CC1CCC(Cl)C1C

bond  radicals formed                             bond dissociation enthalpy (kcal/mol)
C-H   [C]#CC1CCC(Cl)C1C + hydrogen atom ([H])     133.2
C-C   [C]#C + CC1[CH]CCC1Cl                       122.5
C-H   C#CC1CCC(Cl)C1[CH2] + hydrogen atom ([H])   102.1
C-H   C#CC1[CH]CC(Cl)C1C + hydrogen atom ([H])    98.0
C-H   C#CC1C[CH]C(Cl)C1C + hydrogen atom ([H])    96.5
C-H   C#CC1CC[C](Cl)C1C + hydrogen atom ([H])     95.8
C-H   C#CC1CCC(Cl)[C]1C + hydrogen atom ([H])     94.2
C-C   C#CC1[CH]C(Cl)CC1 + methyl radical ([CH3])  87.8
C-H   C#C[C]1CCC(Cl)C1C + hydrogen atom ([H])     85.6
C-Cl  C#CC1CC[CH]C1C + chlorine atom ([Cl])       83.2

### C#CC1CCC(OC)CN1

bond  radicals formed                            bond dissociation enthalpy (kcal/mol)
C-H   [C]#CC1CCC(OC)CN1 + hydrogen atom ([H])    133.1
C-C   [C]#C + COC1CC[CH]NC1                      116.9
C-H   C#CC1[CH]CC(OC)CN1 + hydrogen atom ([H])   101.0
C-H   C#CC1C[CH]C(OC)CN1 + hydrogen atom ([H])   100.1
N-H   C#CC1CCC(OC)C[N]1 + hydrogen atom ([H])    96.6
C-H   C#CC1CC[C](OC)CN1 + hydrogen atom ([H])    96.0
C-H   C#CC1CCC(O[CH2])CN1 + hydrogen atom ([H])  95.3
C-O   C#CC1CC[CH]CN1 + methoxy radical (C[O])    87.6
C-O   C#CC1CCC([O])CN1 + methyl radical ([CH3])  82.4
C-H   C#C[C]1CCC(OC)CN1 + hydrogen atom ([H])    81.2

### C#CC1CCC(P(C)C)C2SCOCC12

bond  radicals formed                                     bond dissociation enthalpy (kcal/mol)
C-H   [C]#CC1CCC(P(C)C)C2SCOCC12 + hydrogen atom ([H])    134.7
C-C   [C]#C + CP(C)C1CC[CH]C2COCSC21                      125.4
C-H   C#CC1CCC(P(C)C)C2SCOC[C]12 + hydrogen atom ([H])    101.0
C-H   C#CC1[CH]CC(P(C)C)C2SCOCC12 + hydrogen atom ([H])   100.2
C-H   C#CC1C[CH]C(P(C)C)C2SCOCC12 + hydrogen atom ([H])   99.7
C-H   C#CC1CCC(P(C)C)C2SCO[CH]C12 + hydrogen atom ([H])   98.0
C-H   C#CC1CCC(P([CH2])C)C2SCOCC12 + hydrogen atom ([H])  97.8
C-H   C#CC1CCC(P(C)C)C2S[CH]OCC12 + hydrogen atom ([H])   95.1
C-H   C#CC1CC[C](P(C)C)C2SCOCC12 + hydrogen atom ([H])    92.9
C-H   C#CC1CCC(P(C)C)[C]2SCOCC21 + hydrogen atom ([H])    92.2
C-H   C#C[C]1CCC(P(C)C)C2SCOCC12 + hydrogen atom ([H])    88.5
C-P   C#CC1CCC([P]C)C2SCOCC12 + methyl radical ([CH3])    74.4
C-P   C#CC1CC[CH]C2SCOCC12 + C[P]C                        71.5

### C#CC1CCC1NN

bond  radicals formed                        bond dissociation enthalpy (kcal/mol)
C-H   [C]#CC1CCC1NN + hydrogen atom ([H])    131.2
C-C   [C]#C + NNC1[CH]CC1                    128.1
C-H   C#CC1[CH]CC1NN + hydrogen atom ([H])   101.5
C-H   C#CC1C[CH]C1NN + hydrogen atom ([H])   100.8
C-H   C#CC1CC[C]1NN + hydrogen atom ([H])    94.3
C-H   C#C[C]1CCC1NN + hydrogen atom ([H])    89.6
N-H   C#CC1CCC1N[NH] + hydrogen atom ([H])   83.3
N-H   C#CC1CCC1[N]N + hydrogen atom ([H])    79.4
C-N   C#CC1[CH]CC1 + [NH]N                   72.3
N-N   C#CC1CCC1[NH] + amino radical ([NH2])  65.0